Conformers, computed (gas phase, atoms numbered as in the SMILES, hydrogens last, from a machine-learned potential, ±0.4 kJ/mol):

**C#CC[C@@](CNO)(/N=N/[C@@H]1CN[C@@H]2CCCC[C@@H]12)c1cnc(O)o1**

conformer: shape | ΔE (kJ/mol)
1: C2-C3-C4-C5 -60°; C3-C4-C5-N6 -61°; C4-C5-N6-O7 -89°; C5-N6-O7-H31 116°; C3-C4-N8-N9 80°; N12 on C13 equatorial; C10 on C18 equatorial | 0.0
2: C2-C3-C4-C5 -51°; C3-C4-C5-N6 -52°; C4-C5-N6-O7 180°; C5-N6-O7-H31 128°; C3-C4-N8-N9 19°; N12 on C13 equatorial; C10 on C18 equatorial | 1.1
3: C2-C3-C4-C5 66°; C3-C4-C5-N6 -171°; C4-C5-N6-O7 -78°; C5-N6-O7-H31 114°; C3-C4-N8-N9 134°; N12 on C13 equatorial; C10 on C18 equatorial | 1.5
4: C2-C3-C4-C5 -171°; C3-C4-C5-N6 -74°; C4-C5-N6-O7 63°; C5-N6-O7-H31 125°; C3-C4-N8-N9 -40°; N12 on C13 equatorial; C10 on C18 equatorial | 4.1
5: C2-C3-C4-C5 -77°; C3-C4-C5-N6 54°; C4-C5-N6-O7 167°; C5-N6-O7-H31 127°; C3-C4-N8-N9 39°; N12 on C13 equatorial; C10 on C18 equatorial | 9.8

**C#CC[C@@](CNO)(/N=N/[C@H]1CN[C@H]2CCCC[C@@H]12)c1cnc(O)o1**

1: C2-C3-C4-C5 -175°; C3-C4-C5-N6 57°; C4-C5-N6-O7 172°; C5-N6-O7-H31 125°; C3-C4-N8-N9 103° | 0.0
2: C2-C3-C4-C5 179°; C3-C4-C5-N6 -174°; C4-C5-N6-O7 -82°; C5-N6-O7-H31 111°; C3-C4-N8-N9 -42° | 8.4
3: C2-C3-C4-C5 -59°; C3-C4-C5-N6 -179°; C4-C5-N6-O7 -165°; C5-N6-O7-H31 -127°; C3-C4-N8-N9 25° | 14.2
4: C2-C3-C4-C5 -172°; C3-C4-C5-N6 -70°; C4-C5-N6-O7 66°; C5-N6-O7-H31 125°; C3-C4-N8-N9 -63° | 16.1
5: C2-C3-C4-C5 63°; C3-C4-C5-N6 58°; C4-C5-N6-O7 87°; C5-N6-O7-H31 -101°; C3-C4-N8-N9 143° | 17.1

**C#CC[C@@](CO)(c1nc[nH]n1)P(C)C**

1: C2-C3-C4-C5 67°; C3-C4-C5-O6 65°; C4-C5-O6-H20 73°; C3-C4-C7-N8 -138°; C3-C4-P12-C13 -151°; hydrogen bond O6-H···N8 2.20 Å | 0.0
2: C2-C3-C4-C5 -57°; C3-C4-C5-O6 -175°; C4-C5-O6-H20 -63°; C3-C4-C7-N8 -142°; C3-C4-P12-C13 93°; hydrogen bond O6-H···N8 2.04 Å | 5.5
3: C2-C3-C4-C5 -53°; C3-C4-C5-O6 -168°; C4-C5-O6-H20 -62°; C3-C4-C7-N8 -148°; C3-C4-P12-C13 -33°; hydrogen bond O6-H···N8 2.11 Å | 5.9
4: C2-C3-C4-C5 -55°; C3-C4-C5-O6 -169°; C4-C5-O6-H20 -64°; C3-C4-C7-N8 45°; C3-C4-P12-C13 -31°; hydrogen bond O6-H···N11 2.18 Å | 7.8
5: C2-C3-C4-C5 60°; C3-C4-C5-O6 -174°; C4-C5-O6-H20 -59°; C3-C4-C7-N8 -147°; C3-C4-P12-C13 -25°; hydrogen bond O6-H···N8 2.05 Å | 8.2